Computed positions (Å), a relaxed molecule. Atoms in the order of the SMILES, hydrogens last

## C=C[C@@H](OC(=O)CCCO)S(C)(=O)=O

{"atoms": ["C", "C", "C", "O", "C", "O", "C", "C", "C", "O", "S", "C", "O", "O", "H", "H", "H", "H", "H", "H", "H", "H", "H", "H", "H", "H", "H", "H"],
 "positions": [[-0.716, 2.764, 2.829], [-0.253, 2.365, 1.648], [-0.02, 0.927, 1.332], [-0.707, 0.621, 0.128], [-1.192, -0.642, -0.005], [-1.034, -1.498, 0.822], [-1.969, -0.787, -1.285], [-1.237, -1.626, -2.335], [0.051, -0.986, -2.813], [1.008, -1.033, -1.766], [1.773, 0.669, 1.105], [2.014, -1.072, 1.208], [2.412, 1.28, 2.231], [2.104, 1.105, -0.228], [-0.94, 2.054, 3.614], [-0.875, 3.81, 3.041], [-0.019, 3.069, 0.861], [-0.332, 0.266, 2.138], [-2.905, -1.276, -1.018], [-2.19, 0.201, -1.681], [-1.009, -2.612, -1.926], [-1.905, -1.769, -3.185], [-0.133, 0.046, -3.122], [0.436, -1.531, -3.676], [1.386, -0.16, -1.61], [1.521, -1.56, 0.374], [3.095, -1.201, 1.154], [1.636, -1.419, 2.165]]}